# Geometry (computed, gas phase, Å, at the energy minimum)

23
C7H13OPS
P -0.52 -2.32 0.40
S 0.88 2.66 0.40
H -1.55 -0.54 1.78
O -0.33 3.43 0.02
H 1.72 2.93 -1.81
C -2.22 -2.44 -0.29
C 0.60 1.01 -0.14
H 2.99 2.35 -0.68
H -2.80 -3.12 0.32
H -1.51 0.81 -0.79
C 2.15 3.03 -0.82
C -0.52 0.43 -0.59
H 0.02 -1.06 2.42
H -2.18 -2.84 -1.30
H -1.39 -2.09 2.63
H 2.47 4.06 -0.64
C 0.12 -0.95 -0.67
H -2.72 -1.47 -0.32
C -0.90 -1.40 1.94
H 2.26 -0.28 -0.86
C 1.43 -0.26 -0.15
H 0.21 -1.34 -1.68
H 1.78 -0.61 0.82

Structure: CP(C)[C@H]1C=C([S@@](C)=O)C1